## Conformers (calculated, isolated molecules, atoms numbered as in the SMILES, hydrogens last, machine-learned potential, ±0.1 kcal/mol)

### C[C@@H]1C[C@]2(NC(=O)Nc3ccnc4ncccc34)N[C@@H]2CN1CN

conformer	shape	ΔE (kcal/mol)
1	C3-C4-N5-C6 -75°; C4-N5-C6-O7 157°; N5-C6-N8-C9 -168°; C6-N8-C9-C10 124°; C21-N22-C23-N24 67°; hydrogen bond N8-H···N19 2.02 Å	0.00
2	C3-C4-N5-C6 77°; C4-N5-C6-O7 -11°; N5-C6-N8-C9 -179°; C6-N8-C9-C10 -2°; C21-N22-C23-N24 62°	0.12
3	C3-C4-N5-C6 64°; C4-N5-C6-O7 -156°; N5-C6-N8-C9 -180°; C6-N8-C9-C10 -2°; C21-N22-C23-N24 65°	2.52
4	C3-C4-N5-C6 75°; C4-N5-C6-O7 -10°; N5-C6-N8-C9 -172°; C6-N8-C9-C10 121°; C21-N22-C23-N24 -66°	2.56
5	C3-C4-N5-C6 87°; C4-N5-C6-O7 167°; N5-C6-N8-C9 177°; C6-N8-C9-C10 -13°; C21-N22-C23-N24 -152°	2.85

### C[C@@H]1C[C@@]2(S(=O)(=O)Nc3ccnnn3)C[C@@H]([Si](C)(C)C)C[C@@H]12

conformer	shape	ΔE (kcal/mol)
1	C3-C4-S5-O6 -56°; C4-S5-N8-C9 70°; S5-N8-C9-C10 35°; C15-C16-Si17-C18 177°	0.00
2	C3-C4-S5-O6 -176°; C4-S5-N8-C9 82°; S5-N8-C9-C10 22°; C15-C16-Si17-C18 179°	0.82
3	C3-C4-S5-O6 -177°; C4-S5-N8-C9 -70°; S5-N8-C9-C10 -36°; C15-C16-Si17-C18 58°	0.96
4	C3-C4-S5-O6 -65°; C4-S5-N8-C9 86°; S5-N8-C9-C10 147°; C15-C16-Si17-C18 -62°	3.72

### C[C@@H]1C[C@@]2(S(=O)(=O)Nc3ccnnn3)C[C@H]([Si](C)(C)C)C[C@@H]12

conformer	shape	ΔE (kcal/mol)
1	C3-C4-S5-O6 88°; C4-S5-N8-C9 -80°; S5-N8-C9-C10 -34°; C15-C16-Si17-C18 -56°	0.00
2	C3-C4-S5-O6 -63°; C4-S5-N8-C9 61°; S5-N8-C9-C10 47°; C15-C16-Si17-C18 178°	0.43
3	C3-C4-S5-O6 -172°; C4-S5-N8-C9 72°; S5-N8-C9-C10 40°; C15-C16-Si17-C18 -56°	0.51
4	C3-C4-S5-O6 -42°; C4-S5-N8-C9 71°; S5-N8-C9-C10 40°; C15-C16-Si17-C18 173°	0.52
5	C3-C4-S5-O6 -161°; C4-S5-N8-C9 87°; S5-N8-C9-C10 15°; C15-C16-Si17-C18 -59°	1.31

### C[C@@H]1C[C@@]2(S(=O)(=O)Nc3ccnnn3)C[C@H]([Si](C)(C)C)C[C@H]12

conformer	shape	ΔE (kcal/mol)
1	C3-C4-S5-O6 6°; C4-S5-N8-C9 -59°; S5-N8-C9-C10 -33°; C15-C16-Si17-C18 -168°	0.00
2	C3-C4-S5-O6 -31°; C4-S5-N8-C9 85°; S5-N8-C9-C10 34°; C15-C16-Si17-C18 155°	0.85
3	C3-C4-S5-O6 -89°; C4-S5-N8-C9 62°; S5-N8-C9-C10 33°; C15-C16-Si17-C18 -96°	1.44
4	C3-C4-S5-O6 -74°; C4-S5-N8-C9 71°; S5-N8-C9-C10 153°; C15-C16-Si17-C18 -104°	3.69

### C[C@@H]1C[C@@H]2[C@@H](C#N)[C@@H](Br)C[C@]2([N+](=O)[O-])C1

conformer	shape	ΔE (kcal/mol)
1	C10-C11-N12-O13 156°	0.00
2	C10-C11-N12-O13 148°	1.94
3	C10-C11-N12-O13 152°	4.72

### C[C@@H]1C[C@@H]2[C@H](C#N)[C@H](Br)C[C@]2([N+](=O)[O-])C1

conformer	shape	ΔE (kcal/mol)
1	C10-C11-N12-O13 55°	0.00
2	C10-C11-N12-O13 55°	0.61